**Bonds broken and formed, calculated (isolated molecules, 298.15 K, bond dissociation enthalpies in kJ/mol, ±2 kJ/mol)**

COC(O)CC1CCC1 + N (ammonia) -> NO (hydroxylamine) + COCCC1CCC1; broken O-C in COC(O)CC1CCC1 416, N-H in N (ammonia) 449; formed O-N in NO (hydroxylamine) 266, C-H in COCCC1CCC1 398; ΔH 865 - 664 = 201 kJ/mol

COC(=O)OCC#N + C (methane) -> CC (ethane) + N#CCOC(=O)O; broken C-O in COC(=O)OCC#N 378, C-H in C (methane) 438; formed C-C in CC (ethane) 377, O-H in N#CCOC(=O)O 469; ΔH 816 - 846 = -30 kJ/mol